## Reaction thermochemistry (computed, isolated molecules, 298.15 K, from a machine-learned potential, ±3 kJ/mol)

reaction: type | heat of reaction (kJ/mol)
CC=CCC(=O)O + hydrogen chloride, Cl -> CC(Cl)CCC(=O)O: addition of hydrogen chloride to the C=C bond | -72.4
CC=CCC(=O)O + chlorine, ClCl -> CC=CC(Cl)C(=O)O + hydrogen chloride, Cl: chlorination of a saturated carbon | -106.5
COC(=O)C(C)CN + methane, C -> CCC(=O)OC + ethylamine, CCN: exchange of groups with methane | 19.7
COC(=O)C(C)CN + chlorine, ClCl -> COC(=O)C(CN)CCl + hydrogen chloride, Cl: chlorination of a saturated carbon | -116.5
2-carbamoylfuran, NC(=O)c1ccco1 + nitric acid, O[N+](=O)[O-] -> NC(=O)c1occc1[N+](=O)[O-] + water, O: nitration of the aromatic ring with nitric acid | -95.2
2-carbamoylfuran, NC(=O)c1ccco1 + chlorine, ClCl -> NC(=O)c1cc(Cl)co1 + hydrogen chloride, Cl: chlorination of the aromatic ring | -106.1
CC1CC(N)C(=O)O1 + chlorine, ClCl -> CC1OC(=O)C(N)C1Cl + hydrogen chloride, Cl: chlorination of a saturated carbon | -123.0
CC1CC(N)C(=O)O1 + chlorine, ClCl -> CC1CC(N)(Cl)C(=O)O1 + hydrogen chloride, Cl: chlorination of a saturated carbon | -140.4
CCCOCC(C)(C)C + chlorine, ClCl -> CC(Cl)COCC(C)(C)C + hydrogen chloride, Cl: chlorination of a saturated carbon | -130.9
CCCOCC(C)(C)C + chlorine, ClCl -> CCCOC(Cl)C(C)(C)C + hydrogen chloride, Cl: chlorination of a saturated carbon | -144.6